**Reaction thermochemistry (calculated, gas phase, 298.15 K, machine-learned potential, ±3 kJ/mol)**

| reaction | ΔH (kJ/mol) |
| --- | --- |
| CC(C)CC(N)CF + ClCl ⇌ CC(C)(Cl)CC(N)CF + Cl | -135.6 |
| CC(C)CC(N)CF + C ⇌ CC(C)CC(C)N + CF | 27.2 |
| CC(C)CC(N)CF + ClCl ⇌ CC(C)CC(N)C(F)Cl + Cl | -130.9 |